Proton affinities, calculated (gas phase, 298.15 K, ±3 kJ/mol):

**CN(C)CNS(=O)(=O)c1cccc(CO)c1**

ion formed	atom	proton affinity (kJ/mol)
C[NH+](C)CNS(=O)(=O)c1cccc(CO)c1	N	980.8

**CN(C)CNS(=O)(=O)c1cccc(O)c1**

ion formed	atom	proton affinity (kJ/mol)
C[NH+](C)CNS(=O)(=O)c1cccc(O)c1	N	973.0
CN(C)CNS(=O)(=O)c1cccc([OH2+])c1	O	734.1

**CN(C)CNS(=O)(=O)c1cccc(S(C)(=O)=O)c1**

ion formed	atom	proton affinity (kJ/mol)
C[NH+](C)CNS(=O)(=O)c1cccc(S(C)(=O)=O)c1	N	969.1
CN(C)CNS(=O)(=O)c1cccc(S(C)(=O)=[OH+])c1	O	815.6

**CN(C)CNS(=O)(=O)c1cccc(S)c1**

ion formed	atom	proton affinity (kJ/mol)
C[NH+](C)CNS(=O)(=O)c1cccc(S)c1	N	970.2
CN(C)CNS(=O)(=O)c1cccc([SH2+])c1	S	774.9

**CN(C)CNS(=O)(=O)c1cccc([N+](=O)[O-])c1**

ion formed	atom	proton affinity (kJ/mol)
C[NH+](C)CNS(=O)(=O)c1cccc([N+](=O)[O-])c1	N	948.9

**CN(C)c1cccc(S(=O)(=O)NCBr)c1**

ion formed	atom	proton affinity (kJ/mol)
C[NH+](C)c1cccc(S(=O)(=O)NCBr)c1	N	923.9
CN(C)c1cccc(S(=O)(=[OH+])NCBr)c1	O	826.2

**CN(C)c1cccc(S(=O)(=O)NCC(=O)O)c1**

ion formed	atom	proton affinity (kJ/mol)
C[NH+](C)c1cccc(S(=O)(=O)NCC(=O)O)c1	N	927.0
CN(C)c1cccc(S(=O)(=[OH+])NCC(=O)O)c1	O	873.3
CN(C)c1cccc(S(=O)(=O)NCC(O)=[OH+])c1	O	872.0

**CN(C)c1cccc(S(=O)(=O)NCC(C)(C)C)c1**

ion formed	atom	proton affinity (kJ/mol)
C[NH+](C)c1cccc(S(=O)(=O)NCC(C)(C)C)c1	N	924.7
CN(C)c1cccc(S(=O)(=[OH+])NCC(C)(C)C)c1	O	864.9

**CN(C)c1cccc(S(=O)(=O)NCCN)c1**

ion formed	atom	proton affinity (kJ/mol)
CN(C)c1cccc(S(=O)(=O)NCC[NH3+])c1	N	962.0
C[NH+](C)c1cccc(S(=O)(=O)NCCN)c1	N	927.7

**CN(C)c1cccc(S(=O)(=O)NCN)c1**

ion formed	atom	proton affinity (kJ/mol)
CN(C)c1cccc(S(=O)(=O)NC[NH3+])c1	N	936.2
C[NH+](C)c1cccc(S(=O)(=O)NCN)c1	N	921.9

**CN(C)c1cccc(S(=O)(=O)NCS(C)(=O)=O)c1**

ion formed	atom	proton affinity (kJ/mol)
C[NH+](C)c1cccc(S(=O)(=O)NCS(C)(=O)=O)c1	N	936.8
CN(C)c1cccc(S(=O)(=[OH+])NCS(C)(=O)=O)c1	O	873.7
CN(C)c1cccc(S(=O)(=O)NCS(C)(=O)=[OH+])c1	O	863.3

**CN(C)c1cccc(S(=O)(=O)NCS)c1**

ion formed	atom	proton affinity (kJ/mol)
C[NH+](C)c1cccc(S(=O)(=O)NCS)c1	N	924.6
CN(C)c1cccc(S(=O)(=[OH+])NCS)c1	O	843.5
CN(C)c1cccc(S(=O)(=O)NC[SH2+])c1	S	831.6